**Heats of reaction (computed, gas phase, 298.15 K, ±0.7 kcal/mol)**

reaction	type	heat of reaction (kcal/mol)	ΔG (kcal/mol)
O=C(OCCl)c1cccc(CO)c1 → O=Cc1cccc(C(=O)OCCl)c1 + [H][H]	loss of hydrogen from the alcohol	14.5	6.2
O=C(OCCl)c1cccc(Cl)c1 + O → O=C(OCO)c1cccc(Cl)c1 + Cl	exchange of chlorine for hydroxyl	-4.2	-3.0